Bond strengths of OCc1ccc(F)[nH]1 (calculated, isolated molecules, 298.15 K, some bonds left out, machine-learned potential, ±0.02 eV)

bond	radicals formed	bond dissociation enthalpy (eV)
C-F	OCc1cc[c][nH]1 + fluorine atom, [F]	5.593
C-H	OCc1c[c]c(F)[nH]1 + hydrogen atom, [H]	5.259
C-H	OCc1[c]cc(F)[nH]1 + hydrogen atom, [H]	5.178
C-C	[CH2]O + Fc1cc[c][nH]1	4.716
C-H	O[CH]c1ccc(F)[nH]1 + hydrogen atom, [H]	3.642
N-H	OCC1=CC=C(F)[N]1 + hydrogen atom, [H]	3.619
C-O	hydroxyl radical, [OH] + [CH2]c1ccc(F)[nH]1	3.453